# Reaction enthalpies from bond strengths, calculated (gas phase, 298.15 K, bond dissociation enthalpies in kJ/mol, ±2 kJ/mol)

NCC=CP(=O)(O)O + hydrogen fluoride (F) -> NF + CC=CP(=O)(O)O; broken N-C in NCC=CP(=O)(O)O 309.8, F-H in hydrogen fluoride (F) 570.3; formed N-F in NF 291.8, C-H in CC=CP(=O)(O)O 367.2; ΔH 880.1 - 659.0 = 221.1 kJ/mol